Bonds broken and formed (calculated, gas phase, 298.15 K, bond dissociation enthalpies in kcal/mol, machine-learned potential, ±0.5 kcal/mol)

C=CCNS(C)(=O)=O + O (water) -> C=CCNS(=O)(=O)CO + [H][H] (hydrogen); broken C-H in C=CCNS(C)(=O)=O 103.5, O-H in O (water) 118.6; formed C-O in C=CCNS(=O)(=O)CO 96.3, H-H in [H][H] (hydrogen) 104.1; ΔH 222.1 - 200.4 = 21.7 kcal/mol